**Calculated geometry and vibrations of NCN1O[C@@H]2CCNCC[C@]2(C(N)=O)[C@@H]1B(O)O, C9H19BN4O4 (gas phase, Å, at the energy minimum)**

Vibrational wavenumbers, cm⁻¹: 56, 64, 89, 98, 108, 125, 137, 180, 189, 213, 244, 265, 271, 306, 320, 332, 352, 374, 383, 440, 457, 474, 496, 535, 559, 583, 593, 621, 654, 665, 711, 747, 773, 791, 797, 820, 845, 862, 870, 877, 888, 925, 939, 948, 950, 1016, 1030, 1038, 1067, 1078, 1110, 1118, 1125, 1132, 1159, 1171, 1176, 1179, 1197, 1240, 1265, 1277, 1285, 1291, 1312, 1328, 1334, 1352, 1358, 1376, 1391, 1401, 1408, 1417, 1429, 1435, 1449, 1487, 1488, 1502, 1513, 1516, 1538, 1633, 1668, 1713, 2963, 2977, 2983, 3057, 3067, 3069, 3075, 3085, 3086, 3107, 3127, 3144, 3425, 3516, 3522, 3557, 3612, 3666, 3842
Zero-point energy: 198.4 kcal/mol
Entropy at 298.15 K (vibrations below 60 cm^-1 counted as 60): 541.6 J/(mol K)
Rotational constants (GHz): 0.582, 0.379, 0.315

37
NCN1O[C@@H]2CCNCC[C@]2(C(N)=O)[C@@H]1B(O)O C9H19BN4O4
O 0.0771 -1.9246 0.6726
H -0.5398 -1.7592 -1.2374
C 0.5307 1.3312 -0.6430
C 1.7384 -0.7482 -2.5081
C -1.8151 0.5283 -0.8113
H 2.7477 -0.3340 -2.6270
N 0.4441 -0.8828 1.6304
H -1.2685 -0.1776 -2.6245
N 0.7050 0.2175 -2.8790
H -2.9177 0.4000 -2.4848
H 0.1470 2.2831 -0.2721
C 0.1254 -1.2218 -0.5624
C 0.3360 -1.5133 2.9468
H 1.8787 -2.3013 -1.0337
C 0.7580 1.4859 -2.1509
H 1.7109 2.0079 -2.3044
H 1.6463 -1.5805 -3.2060
H 2.1921 -0.7206 -0.3761
C -0.5672 0.1166 1.3183
O -2.6398 1.1841 -0.1764
N -0.9368 -2.0654 3.3471
H -1.2857 -2.6997 2.6418
H 0.4556 2.5539 3.4231
N -2.0684 0.0783 -2.0543
C 1.5608 -1.2600 -1.0780
H 0.7937 0.4183 -3.8671
H -2.0211 2.1649 1.2142
O -1.3864 2.4604 1.8931
H 1.0754 -2.3107 2.9481
B -0.4629 1.4934 2.1033
H -0.0272 2.1172 -2.5690
C -0.4386 0.2096 -0.2273
H -1.6321 -1.3486 3.4949
H 0.6425 -0.7512 3.6594
H -1.5668 -0.2981 1.5156
O 0.5364 1.6910 3.0090
H 1.4722 1.1560 -0.1246